Proton affinities, calculated (isolated molecules, 298.15 K, ±0.4 kcal/mol):

**CC(=O)OCN=[N+]=[N-]**

ion formed,atom,proton affinity (kcal/mol)
CC(=O)[OH+]CN=[N+]=[N-],O,173.7

**CN(C)CN=[N+]=[N-]**

ion formed,atom,proton affinity (kcal/mol)
C[NH+](C)CN=[N+]=[N-],N,219.1